Distorted molecules: calculated positions (Å) and forces (eV/Å, ±0.009); atoms in the order of the SMILES, hydrogens last

SC=C=CCCCl

Energy above the relaxed shape: 6.97 eV

atom x y z Fx Fy Fz
S1 -1.08 1.76 -2.51 0.86 0.41 -0.15
C2 -1.74 0.51 -1.37 39.94 -4.31 -4.99
C3 -0.73 -0.25 -0.88 -4.67 0.13 -1.00
C4 -0.21 -1.31 -0.38 2.95 -1.86 3.03
C5 0.68 -1.04 1.18 1.17 -3.07 -7.39
C6 0.70 0.33 1.41 -0.28 5.45 3.50
Cl7 1.70 1.54 0.43 -0.23 -1.29 0.13
H8 0.32 1.62 -2.35 -1.83 -0.17 0.13
H9 -2.46 0.61 -1.29 -35.74 4.17 4.86
H10 0.07 -2.35 -0.79 -0.89 2.04 0.38
H11 0.17 -1.62 1.90 0.23 -0.68 0.66
H12 1.66 -1.32 0.62 -1.27 -0.37 2.22
H13 -0.30 0.81 1.30 0.60 -0.37 0.43
H14 1.10 0.52 2.49 -0.83 -0.06 -1.81

OCC/C(O)=C\c1ccco1

Energy above the relaxed shape: 0.24 eV

atom x y z Fx Fy Fz
O1 -0.31 0.07 -3.62 0.02 0.28 0.44
C2 -1.11 0.00 -2.44 1.78 -0.16 1.08
C3 -0.37 0.76 -1.35 -0.42 0.02 1.22
C4 0.90 0.11 -0.91 0.74 -0.51 -0.50
O5 1.83 -0.07 -1.92 -0.18 0.06 0.92
C6 1.28 -0.30 0.32 1.06 -0.18 -0.75
C7 0.58 -0.20 1.56 -0.39 0.07 0.29
C8 0.96 -0.55 2.81 1.47 -0.42 0.56
C9 -0.14 -0.23 3.68 1.69 -1.20 1.09
C10 -1.10 0.22 2.90 -0.48 0.55 -0.33
O11 -0.68 0.29 1.61 -1.02 0.25 -0.35
H12 -0.71 -0.51 -4.25 -0.20 -0.50 -0.76
H13 -1.26 -1.03 -2.10 0.00 -0.19 -0.20
H14 -2.04 0.45 -2.57 -1.54 0.67 -0.48
H15 -0.11 1.76 -1.71 -0.17 0.05 -0.09
H16 -1.03 0.87 -0.45 0.48 -0.02 -0.96
H17 1.36 0.01 -2.75 -0.20 0.04 -0.44
H18 2.29 -0.75 0.41 -0.90 0.41 -0.19
H19 1.96 -0.95 3.02 -0.89 0.28 0.13
H20 -0.13 -0.43 4.75 -0.29 0.26 -0.44
H21 -2.07 0.56 3.14 -0.56 0.24 -0.23

OB(O)/C=C/[C@@H]1C[C@@H]1OC(F)(F)F

Energy above the relaxed shape: 1.49 eV

atom x y z Fx Fy Fz
O1 -3.69 0.16 -1.37 -0.43 3.74 0.13
B2 -2.75 -0.57 -0.77 0.41 -0.95 0.97
O3 -2.85 -1.92 -0.89 -1.96 -0.82 -1.72
C4 -1.62 -0.03 0.15 -2.31 -0.19 -1.69
C5 -0.73 -0.82 0.65 2.21 -3.82 0.00
C6 0.49 -0.45 1.38 -1.23 -0.68 2.89
C7 1.04 0.94 1.49 -3.79 0.13 -5.91
C8 1.75 -0.11 0.76 0.50 0.15 1.35
O9 1.73 -0.10 -0.62 -0.36 -1.95 -0.21
C10 2.58 0.69 -1.15 3.42 0.50 -4.85
F11 2.26 1.93 -1.03 -0.21 2.04 0.68
F12 3.91 0.56 -0.82 -1.52 -0.21 0.81
F13 2.64 0.47 -2.54 -0.71 -0.26 1.88
H14 -3.61 1.16 -1.15 -0.28 -2.69 -0.73
H15 -3.65 -2.10 -1.49 1.86 0.21 1.36
H16 -1.60 0.99 0.30 0.46 2.24 0.52
H17 -0.79 -1.98 0.44 -0.08 2.38 0.38
H18 0.53 -1.02 2.33 0.46 0.15 -0.77
H19 0.49 1.64 0.79 0.83 -0.84 1.06
H20 1.34 1.38 2.31 1.75 1.67 4.17
H21 2.63 -0.41 1.26 0.98 -0.77 -0.32

COC(=O)/C=C/C=C/C=C/B(O)O

Energy above the relaxed shape: 0.57 eV

atom x y z Fx Fy Fz
C1 3.44 -2.27 3.55 -0.85 -1.24 -1.44
O2 2.43 -1.72 2.66 0.11 -0.18 1.12
C3 1.18 -1.82 3.21 1.00 2.80 -6.29
O4 0.93 -2.32 4.20 -1.16 -2.80 5.84
C5 0.15 -1.24 2.30 -1.55 0.34 0.19
C6 0.40 -0.64 1.12 1.28 -0.13 -0.77
C7 -0.62 -0.10 0.25 -0.34 0.85 -0.69
C8 -0.37 0.51 -0.95 3.30 -1.07 1.34
C9 -1.31 1.08 -1.80 -2.25 0.83 -0.56
C10 -1.08 1.69 -2.99 0.75 -0.12 0.88
B11 -2.14 2.36 -3.88 -1.30 -0.59 0.40
O12 -3.50 2.36 -3.59 0.94 0.43 -0.69
O13 -1.75 2.87 -5.05 0.81 0.29 -0.50
H14 3.25 -3.36 3.67 0.12 0.69 0.05
H15 3.44 -1.81 4.51 -0.02 0.51 0.65
H16 4.35 -2.13 3.00 0.56 0.15 0.02
H17 -0.93 -1.27 2.63 1.50 -0.15 -0.11
H18 1.46 -0.60 0.75 -1.14 0.03 0.44
H19 -1.66 -0.08 0.58 0.09 -0.32 0.19
H20 0.73 0.56 -1.25 -1.42 -0.10 0.20
H21 -2.35 1.04 -1.38 0.69 -0.01 -0.57
H22 -0.02 1.77 -3.28 -0.32 -0.14 -0.06
H23 -3.67 2.00 -2.73 -0.28 -0.32 0.70
H24 -2.45 3.24 -5.56 -0.52 0.24 -0.32